# Isomers (computed, gas phase, 298.15 K)

## C9H13N3S2 (±1 kJ/mol)

isomer                              enthalpy above the lowest of these (kJ/mol)
S[C@@H]1SCCC[C@@H]1/C=N/c1ncc[nH]1  0.0
S[C@@H]1SCCC[C@H]1/C=N/c1ncc[nH]1   3.8
S[C@@H]1SCCC[C@@H]1/C=N\c1ncc[nH]1  9.4
S[C@@H]1SCCC[C@H]1/C=N\c1ncc[nH]1   9.9

## C11H10N2S (±1 kJ/mol)

isomer                        enthalpy above the lowest of these (kJ/mol)
C=C[C@@H](S/C=C\C#N)c1ccncc1  0.0
C=C[C@@H](S/C=C/C#N)c1ccncc1  0.2

## C10H21NO2 (±1 kJ/mol)

isomer                                       enthalpy above the lowest of these (kJ/mol)
CC(C)[C@@H]1C[C@@H]1N(C)[C@@H](O)[C@H](C)O   0.0
CC(C)[C@@H]1C[C@@H]1N(C)[C@H](O)[C@H](C)O    2.2
CC(C)[C@@H]1C[C@@H]1N(C)[C@H](O)[C@@H](C)O   3.4
CC(C)[C@@H]1C[C@@H]1N(C)[C@@H](O)[C@@H](C)O  6.1

## C7H8N2S (±1.9 kJ/mol)

isomer            enthalpy above the lowest of these (kJ/mol)
c1cnc2c(n1)CCSC2  0.0
c1cc2c(nn1)SCCC2  79.2
c1cc2c(nn1)CSCC2  79.6
C=CCSc1cccnn1     164.0

## C14H20N2O7 (±1.4 kJ/mol)

isomer                                                       enthalpy above the lowest of these (kJ/mol)
C[C@@]1(NC(=O)CC(=O)O)CC[C@@]1(CC1(C(=O)O)CCC1)[N+](=O)[O-]  0.0
C[C@@]1(NC(=O)CC(=O)O)CC[C@]1(CC1(C(=O)O)CCC1)[N+](=O)[O-]   5.4

## C8H14OS (±0.8 kJ/mol)

isomer                     enthalpy above the lowest of these (kJ/mol)
CS[C@@H]1CCC[C@@H](C=O)C1  0.0
CS[C@@H]1CCC[C@H](C=O)C1   0.3

## C13H18S (±1 kJ/mol)

isomer                         enthalpy above the lowest of these (kJ/mol)
S[C@H]1CC[C@H](Cc2ccccc2)CC1   0.0
S[C@H]1CC[C@@H](Cc2ccccc2)CC1  4.8

## C9H14F3NS2 (±3 kJ/mol)

isomer                                  enthalpy above the lowest of these (kJ/mol)
FC(F)(F)N1[C@@H]2SCCCC[C@@H]2C[C@@H]1S  0.0
CSC(F)(F)[C@@]1(F)CCN[C@H]2CCS[C@H]21   38.6